Electron affinities of radicals (computed, gas phase, 298.15 K, machine-learned potential, ±0.5 kcal/mol)

radical,anion,electron affinity (kcal/mol)
N#Cc1cc2ccc([NH])cc2o1,N#Cc1cc2ccc([NH-])cc2o1,54.3